**Computed torsional profiles (gas phase, the rest relaxed at each angle, atoms numbered as in the SMILES, hydrogens last, from a machine-learned potential, ±0.1 kcal/mol)**

O=C(F)[C@@H]1CO1:

O1-C2-C4-C5 angle (degrees): relative energy (kcal/mol)
-120: 0.5
-60: 3.6
0: 1.6
60: 0.5
120: 4.2
180: 1.5

C=C(C)C=C=CC:

C1-C2-C4-C5 angle (degrees): relative energy (kcal/mol)
-120: 5.0
-60: 4.3
0: 3.0
60: 4.3
120: 5.0
180: 0.0